Geometry of CC(C)C1=CCC[C@@H]1O, C8H14O (calculated, gas phase, Å, at the energy minimum)

Rotational constants (GHz): 2.476, 1.195, 1.013

23
C8H14O
H -3.020 -0.610 -0.551
H 2.491 -0.319 -0.876
H 1.004 1.434 1.123
C 1.088 2.055 -0.923
H -1.670 0.479 1.873
H 0.172 2.645 -0.899
H 1.189 1.623 -1.920
C 1.075 0.963 0.138
H -2.191 -1.740 -1.597
O -1.029 -0.138 2.234
H 1.932 2.727 -0.767
H 2.406 -0.607 0.863
H -0.983 0.581 -1.873
H -2.279 -2.128 1.198
C 2.380 0.164 0.095
H 3.235 0.821 0.249
C -1.511 -1.832 0.487
C -0.496 -0.885 1.137
C -0.991 -0.041 -0.988
C -0.103 0.044 0.010
C -2.051 -1.080 -0.741
H 0.345 -1.426 1.568
H -0.991 -2.732 0.158